Bonds broken and formed (calculated, isolated molecules, 298.15 K, bond dissociation enthalpies in kJ/mol, machine-learned potential, ±2 kJ/mol):

CS(=O)(=O)c1ccc(CO)cn1 + hydrogen bromide, Br → OCBr + 2-methylsulfonylpyridine, CS(=O)(=O)c1ccccn1; broken C-C in CS(=O)(=O)c1ccc(CO)cn1 419.0, Br-H in hydrogen bromide, Br 364.7; formed C-Br in OCBr 287.5, C-H in 2-methylsulfonylpyridine, CS(=O)(=O)c1ccccn1 476.6; ΔH 783.7 - 764.1 = 19.6 kJ/mol

CSc1ccc(Br)nc1 + methane, C → CSc1ccc(C)nc1 + hydrogen bromide, Br; broken C-Br in CSc1ccc(Br)nc1 326.1, C-H in methane, C 438.0; formed C-C in CSc1ccc(C)nc1 419.1, Br-H in hydrogen bromide, Br 364.7; ΔH 764.1 - 783.8 = -19.7 kJ/mol